Distorted molecules, calculated positions (Å), displacements from the relaxed shape (Å), forces (eV/Å, ±0.009) and work on the way back, half of force times distance (eV). Atoms in the order of the SMILES, hydrogens last

CC(=O)CC(=O)/C=C\c1ccc([N+](=O)[O-])cc1

atom x y z dx dy dz Fx Fy Fz work
C1 0.354 0.505 4.050 0.000 0.000 0.000 0.037 0.004 -0.012 0.000
C2 0.077 0.111 2.631 0.000 0.000 0.000 -0.022 -0.016 -0.025 0.000
O3 -0.991 -0.328 2.265 0.000 0.000 0.000 0.029 0.015 0.006 0.000
C4 1.205 0.299 1.624 0.000 0.000 0.000 -0.002 -0.012 0.019 0.000
C5 1.258 1.730 1.111 0.000 0.000 0.000 -0.011 0.048 -0.024 0.000
O6 0.998 2.669 1.836 0.000 0.000 0.000 -0.007 -0.005 0.016 0.000
C7 1.766 1.982 -0.265 0.000 0.000 0.000 0.122 0.026 -0.076 0.000
C8 1.395 1.390 -1.411 0.000 0.000 0.000 -1.320 -0.502 0.635 0.000
C9 0.251 0.385 -1.547 -0.092 -0.002 0.062 7.182 0.302 -4.925 0.483
C10 -0.818 0.364 -0.834 0.000 0.000 0.000 -4.045 0.314 3.011 0.000
C11 -1.787 -0.609 -1.033 0.000 0.000 0.000 -0.591 -0.721 -0.259 0.000
C12 -1.587 -1.544 -2.035 0.000 0.000 0.000 -0.365 0.274 0.512 0.000
N13 -2.611 -2.573 -2.260 0.000 0.000 0.000 0.006 -0.005 0.009 0.000
O14 -2.397 -3.397 -3.138 0.000 0.000 0.000 0.006 0.017 0.008 0.000
O15 -3.609 -2.542 -1.559 0.000 0.000 0.000 -0.031 -0.008 0.010 0.000
C16 -0.459 -1.538 -2.843 0.000 0.000 0.000 0.691 0.213 -0.301 0.000
C17 0.499 -0.562 -2.628 0.000 0.000 0.000 -1.370 0.139 1.192 0.000
H18 1.174 -0.098 4.443 0.000 0.000 0.000 -0.010 0.005 -0.007 0.000
H19 -0.533 0.366 4.658 0.000 0.000 0.000 -0.025 -0.004 0.014 0.000
H20 0.673 1.547 4.067 0.000 0.000 0.000 -0.001 -0.003 0.003 0.000
H21 2.174 0.124 2.099 0.000 0.000 0.000 -0.004 -0.003 -0.001 0.000
H22 1.087 -0.408 0.808 0.000 0.000 0.000 0.006 0.002 0.010 0.000
H23 2.495 2.782 -0.308 0.000 0.000 0.000 0.045 -0.032 0.030 0.000
H24 1.914 1.698 -2.312 0.000 0.000 0.000 -0.205 -0.167 -0.061 0.000
H25 -0.981 1.114 -0.073 0.000 0.000 0.000 -0.105 -0.036 0.064 0.000
H26 -2.677 -0.648 -0.424 0.000 0.000 0.000 0.019 -0.026 -0.032 0.000
H27 -0.352 -2.282 -3.616 0.000 0.000 0.000 -0.022 -0.035 -0.016 0.000
H28 1.386 -0.539 -3.246 0.000 0.000 0.000 -0.002 0.213 0.200 0.000

Sum of the work: 0.483 eV. Energy above the relaxed shape: 0.456 eV

C=CO[C@@H](/C=C/N)c1ccc(C(F)(F)F)cc1

atom x y z dx dy dz Fx Fy Fz work
C1 0.938 -1.571 2.885 -0.015 0.060 0.003 -0.743 0.106 -4.377 -0.002
C2 -0.400 -1.656 2.799 -0.022 0.011 -0.015 3.171 -0.073 2.896 0.057
O3 -1.111 -1.605 1.754 0.058 -0.004 0.041 -3.524 -0.141 -3.955 0.183
C4 -0.550 -1.612 0.371 -0.040 -0.025 -0.071 4.232 0.578 4.247 0.243
C5 -1.528 -1.965 -0.541 0.006 0.026 0.029 -2.015 -1.284 -1.787 0.049
C6 -1.897 -1.281 -1.600 0.047 -0.059 -0.015 -0.265 2.643 -1.039 0.076
N7 -2.880 -1.577 -2.521 0.080 -0.036 -0.048 1.373 1.591 3.452 0.057
C8 0.130 -0.288 0.173 0.009 -0.042 0.017 -1.840 1.587 0.071 0.041
C9 1.226 -0.150 -0.621 -0.043 0.024 0.007 1.506 -3.048 -1.088 0.073
C10 1.815 1.002 -0.935 -0.021 -0.052 0.005 1.520 5.022 0.087 0.146
C11 1.257 2.255 -0.394 0.006 0.034 0.065 -1.203 -5.274 -0.507 0.110
C12 1.825 3.469 -0.705 -0.009 -0.081 0.129 1.273 5.518 -4.699 0.532
F13 1.583 4.507 0.061 0.033 0.010 -0.004 -0.583 -0.126 0.898 0.012
F14 1.370 4.002 -2.068 0.007 0.022 -0.053 -0.046 -1.394 2.305 0.077
F15 3.112 3.471 -0.943 -0.054 -0.025 0.007 1.274 -0.744 0.479 0.023
C16 0.069 2.175 0.290 -0.037 0.015 -0.037 -0.093 0.508 1.362 0.020
C17 -0.447 0.908 0.597 0.009 -0.019 -0.035 -1.605 0.178 1.456 0.034
H18 1.325 -1.672 3.804 -0.088 0.044 -0.050 1.721 -0.244 2.893 0.153
H19 1.574 -1.502 1.941 -0.021 0.002 -0.085 -0.759 0.004 1.745 0.066
H20 -0.945 -1.778 3.738 0.044 -0.014 0.037 -0.265 0.095 -0.440 0.015
H21 0.284 -2.375 0.425 0.002 -0.031 -0.053 -0.791 0.446 -0.100 0.005
H22 -1.917 -2.936 -0.460 0.056 0.035 -0.040 -0.546 -1.299 0.396 0.046
H23 -1.484 -0.257 -1.722 0.032 -0.018 0.016 -0.248 -0.783 -0.133 -0.002
H24 -2.830 -1.159 -3.359 0.039 -0.018 0.031 0.255 1.742 -3.191 0.060
H25 -3.206 -2.455 -2.544 0.016 0.056 -0.042 -1.364 -3.659 -0.027 0.113
H26 1.698 -1.064 -0.998 -0.027 0.021 -0.003 -0.174 0.187 0.043 -0.004
H27 2.774 1.163 -1.507 0.042 0.055 0.036 -1.311 -0.814 0.588 0.039
H28 -0.351 3.107 0.752 -0.013 0.037 0.049 0.206 -1.159 -0.645 0.039
H29 -1.329 0.885 1.291 0.012 0.017 0.042 0.840 -0.163 -0.927 0.016

Sum of the work: 2.276 eV. Energy above the relaxed shape: 2.297 eV